**Vibrations (calculated, isolated molecules, harmonic)**

CN(CCl)C(=O)CC(C)(C)C, C8H16ClNO

Vibrational wavenumbers, cm⁻¹: 40, 50, 79, 84, 134, 160, 167, 229, 257, 261, 284, 308, 343, 359, 400, 408, 413, 446, 502, 588, 645, 674, 775, 838, 925, 938, 948, 956, 958, 965, 1020, 1056, 1069, 1118, 1154, 1201, 1203, 1253, 1296, 1312, 1332, 1340, 1366, 1400, 1401, 1420, 1434, 1454, 1460, 1484, 1494, 1500, 1500, 1509, 1513, 1518, 1527, 1532, 1749, 3013, 3021, 3026, 3032, 3044, 3059, 3093, 3096, 3097, 3107, 3116, 3124, 3141, 3146, 3183, 3205
Zero-point energy: 6.401 eV
Entropy at 298.15 K (vibrations below 60 cm^-1 counted as 60): 480.8 J/(mol K)
Rotational constants (GHz): 1.429, 0.552, 0.462

Cc1ccc(/C(CC=O)=N/O)cc1, C10H11NO2

Vibrational wavenumbers, cm⁻¹: 26, 42, 57, 80, 82, 148, 203, 235, 298, 326, 355, 362, 413, 422, 443, 506, 530, 594, 633, 657, 724, 733, 813, 839, 857, 884, 944, 975, 993, 1005, 1021, 1039, 1065, 1072, 1095, 1139, 1203, 1212, 1245, 1284, 1312, 1330, 1347, 1413, 1418, 1418, 1438, 1474, 1496, 1500, 1559, 1613, 1661, 1673, 1776, 2964, 3040, 3072, 3106, 3130, 3149, 3174, 3176, 3194, 3210, 3844
Zero-point energy: 5.210 eV
Entropy at 298.15 K (vibrations below 60 cm^-1 counted as 60): 473.6 J/(mol K)
Rotational constants (GHz): 1.460, 0.465, 0.363